Computed reaction energies (isolated molecules, 298.15 K, ±2 to 4 kJ/mol):

reaction: type | ΔH (kJ/mol) | Gibbs energy of reaction (kJ/mol)
NCC(=O)c1cccc(Br)c1 + chlorine (ClCl) → NC(Cl)C(=O)c1cccc(Br)c1 + hydrogen chloride (Cl): chlorination of a saturated carbon | -136 | -130
NCC(=O)c1cccc(Br)c1 + methylamine (CN) → CN=C(CN)c1cccc(Br)c1 + water (O): imine formation with methylamine | 2 | 7
NCC(=O)c1cccc(Br)c1 + hydrogen ([H][H]) → NCC(O)c1cccc(Br)c1: hydrogenation of the C=O bond | -64 | -25
NCC(=O)c1cccc(Br)c1 + water (O) → NCC(O)(O)c1cccc(Br)c1: hydration of the carbonyl group | -33 | 20
NCC(=O)c1cccc(Br)c1 + hydrogen cyanide (C#N) → N#CC(O)(CN)c1cccc(Br)c1: addition of hydrogen cyanide to the carbonyl group | -50 | 2
NCC(=O)c1cccc(Br)c1 + methane (C) → ethylamine (CCN) + O=Cc1cccc(Br)c1: exchange of groups with methane | 37 | 30
NCC(=O)c1cccc(Br)c1 + hydroxylamine (NO) → NCC(=NO)c1cccc(Br)c1 + water (O): oxime formation | -38 | -28
NCC(=O)c1cccc(Br)c1 + chlorine (ClCl) → NCC(=O)c1cc(Br)ccc1Cl + hydrogen chloride (Cl): chlorination of the aromatic ring | -102 | -98
CNC1CCCC1N + chlorine (ClCl) → CNC1CC(Cl)CC1N + hydrogen chloride (Cl): chlorination of a saturated carbon | -129 | -125
CNC1CCCC1N + chlorine (ClCl) → CNC1CCCC1(N)Cl + hydrogen chloride (Cl): chlorination of a saturated carbon | -158 | -152
C=Cc1nccc([N+](=O)[O-])n1 + hydrogen chloride (Cl) → O=[N+]([O-])c1ccnc(CCCl)n1: addition of hydrogen chloride to the C=C bond | -53 | -9
C=Cc1nccc([N+](=O)[O-])n1 + hydrogen chloride (Cl) → CC(Cl)c1nccc([N+](=O)[O-])n1: addition of hydrogen chloride to the C=C bond | -51 | -7
C=Cc1nccc([N+](=O)[O-])n1 + chlorine (ClCl) → C=Cc1nc(Cl)cc([N+](=O)[O-])n1 + hydrogen chloride (Cl): chlorination of the aromatic ring | -124 | -121
C=Cc1nccc([N+](=O)[O-])n1 + 3 hydrogen ([H][H]) → C=Cc1nccc(N)n1 + 2 water (O): reduction of the nitro group with hydrogen | -510 | -496
C=Cc1nccc([N+](=O)[O-])n1 + nitric acid (O[N+](=O)[O-]) → C=Cc1nc([N+](=O)[O-])cc([N+](=O)[O-])n1 + water (O): nitration of the aromatic ring with nitric acid | -101 | -95
C=Cc1nccc([N+](=O)[O-])n1 + water (O) → CC(O)c1nccc([N+](=O)[O-])n1: addition of water to the C=C bond | -43 | 4
C=Cc1nccc([N+](=O)[O-])n1 + nitric acid (O[N+](=O)[O-]) → C=Cc1ncc([N+](=O)[O-])c([N+](=O)[O-])n1 + water (O): nitration of the aromatic ring with nitric acid | -75 | -70
C=Cc1nccc([N+](=O)[O-])n1 + 1,3-butadiene (C=CC=C) → O=[N+]([O-])c1ccnc(C2CC=CCC2)n1: Diels-Alder reaction with 1,3-butadiene | -159 | -98
CC(O)OS(C)(=O)=O + ammonia (N) → CC(N)O + CS(=O)(=O)O: exchange of methylsulfonyloxy for amino | 19 | 11
CC(O)OS(C)(=O)=O + water (O) → CC(O)O + CS(=O)(=O)O: hydrolysis of the sulfonate or sulfate | 18 | 11
CC(O)OS(C)(=O)=O → CC(=O)OS(C)(=O)=O + hydrogen ([H][H]): loss of hydrogen from the alcohol | 51 | 12
CC(O)OS(C)(=O)=O + methane (C) → ethane (CC) + CS(=O)(=O)OCO: exchange of groups with methane | 39 | 35
CC(O)OS(C)(=O)=O + chlorine (ClCl) → CC(O)OS(=O)(=O)CCl + hydrogen chloride (Cl): chlorination of a saturated carbon | -94 | -91
CC(O)OS(C)(=O)=O + chlorine (ClCl) → CS(=O)(=O)OC(O)CCl + hydrogen chloride (Cl): chlorination of a saturated carbon | -104 | -102
CC(O)OS(C)(=O)=O → C=COS(C)(=O)=O + water (O): loss of water | 94 | 43
CC(C)(C)C=CS + hydrogen bromide (Br) → CC(C)(C)C(Br)CS: addition of hydrogen bromide to the C=C bond | -67 | -21
CC(C)(C)C=CS + methane (C) → ethane (CC) + CC(C)C=CS: exchange of groups with methane | 19 | 11
CC(C)(C)C=CS + 1,3-butadiene (C=CC=C) → CC(C)(C)C1CC=CCC1S: Diels-Alder reaction with 1,3-butadiene | -148 | -82
CC(C)(C)C=CS + chlorine (ClCl) → CC(C)(C=CS)CCl + hydrogen chloride (Cl): chlorination of a saturated carbon | -119 | -117
CC(C)(C)C=CS + water (O) → CC(C)(C)C(O)CS: addition of water to the C=C bond | -46 | 3
CC(C)(C)C=CS + bromine (BrBr) → CC(C)(C)C(Br)C(S)Br: addition of bromine to the C=C bond | -95 | -44
CC(C)(C)C=CS + hydrogen ([H][H]) → CC(C)(C)CCS: hydrogenation of the C=C bond | -116 | -81
CC(C)(C)C=CS + hydrogen bromide (Br) → CC(C)(C)CC(S)Br: addition of hydrogen bromide to the C=C bond | -52 | -6
COP(=O)(OC)OCC(=O)CCO → COP(=O)(OC)OCC(=O)CC=O + hydrogen ([H][H]): loss of hydrogen from the alcohol | 92 | 50
COP(=O)(OC)OCC(=O)CCO + water (O) → COP(=O)(O)OC + O=C(CO)CCO: hydrolysis of the phosphate | 9 | -6
COP(=O)(OC)OCC(=O)CCO + hydrogen ([H][H]) → COP(=O)(OC)OCC(O)CCO: hydrogenation of the C=O bond | -54 | -20
COP(=O)(OC)OCC(=O)CCO + hydrogen cyanide (C#N) → COP(=O)(OC)OCC(O)(C#N)CCO: addition of hydrogen cyanide to the carbonyl group | -42 | 2
COP(=O)(OC)OCC(=O)CCO + methane (C) → CC(=O)CCO + trimethyl phosphate (COP(=O)(OC)OC): exchange of groups with methane | 22 | 3
COP(=O)(OC)OCC(=O)CCO + chlorine (ClCl) → COP(=O)(OC)OC(Cl)C(=O)CCO + hydrogen chloride (Cl): chlorination of a saturated carbon | -103 | -106
COP(=O)(OC)OCC(=O)CCO + methanol (CO) → COC(O)(CCO)COP(=O)(OC)OC: addition of methanol to the carbonyl group | -37 | 17
COP(=O)(OC)OCC(=O)CCO + methane (C) → CCC(=O)COP(=O)(OC)OC + methanol (CO): exchange of groups with methane | 42 | 26
CC(=O)Oc1cccc(S(=O)(=O)NCN)c1 + methane (C) → ethane (CC) + NCNS(=O)(=O)c1cccc(OC=O)c1: exchange of groups with methane | 45 | 44
CC(=O)Oc1cccc(S(=O)(=O)NCN)c1 + chlorine (ClCl) → CC(=O)Oc1ccc(Cl)c(S(=O)(=O)NCN)c1 + hydrogen chloride (Cl): chlorination of the aromatic ring | -104 | -103
CC(=O)Oc1cccc(S(=O)(=O)NCN)c1 + water (O) → acetic acid (CC(=O)O) + NCNS(=O)(=O)c1cccc(O)c1: hydrolysis of the C(=O)-O bond | -5 | -14
CC(=O)Oc1cccc(S(=O)(=O)NCN)c1 + nitric acid (O[N+](=O)[O-]) → CC(=O)Oc1cc([N+](=O)[O-])cc(S(=O)(=O)NCN)c1 + water (O): nitration of the aromatic ring with nitric acid | -123 | -116
CC(=O)Oc1cccc(S(=O)(=O)NCN)c1 + chlorine (ClCl) → NCNS(=O)(=O)c1cccc(OC(=O)CCl)c1 + hydrogen chloride (Cl): chlorination of a saturated carbon | -90 | -87
CC(=O)Oc1cccc(S(=O)(=O)NCN)c1 + chlorine (ClCl) → CC(=O)Oc1cc(Cl)cc(S(=O)(=O)NCN)c1 + hydrogen chloride (Cl): chlorination of the aromatic ring | -115 | -114
CC(=O)Oc1cccc(S(=O)(=O)NCN)c1 + nitric acid (O[N+](=O)[O-]) → CC(=O)Oc1ccc([N+](=O)[O-])c(S(=O)(=O)NCN)c1 + water (O): nitration of the aromatic ring with nitric acid | -96 | -91
CC(=O)Oc1cccc(S(=O)(=O)NCN)c1 + chlorine (ClCl) → CC(=O)Oc1cccc(S(=O)(=O)NC(N)Cl)c1 + hydrogen chloride (Cl): chlorination of a saturated carbon | -130 | -127